Enthalpies of isomers of C4H5BrN4O2S (calculated, gas phase, 298.15 K, ±0.2 kcal/mol)

| isomer | relative enthalpy (kcal/mol) |
| --- | --- |
| CO/C(=N/O)Nc1nsnc1Br | 0.0 |
| CO/C(=N\O)Nc1nsnc1Br | 4.9 |